# Electron affinities of radicals, calculated (isolated molecules, 298.15 K, machine-learned potential, ±2 kJ/mol)

{"radical": "CC(=O)[CH]CC(=O)N=[N+]=[N-]", "anion": "CC(=O)[CH-]CC(=O)N=[N+]=[N-]", "electron_affinity_kj_per_mol": 212}
{"radical": "C=C(C)[CH]C(=O)N=[N+]=[N-]", "anion": "C=C(C)[CH-]C(=O)N=[N+]=[N-]", "electron_affinity_kj_per_mol": 217}
{"radical": "[CH2]C(=O)CC(=O)N=[N+]=[N-]", "anion": "[CH2-]C(=O)CC(=O)N=[N+]=[N-]", "electron_affinity_kj_per_mol": 225}
{"radical": "C#CC[CH]C(=O)N=[N+]=[N-]", "anion": "C#CC[CH-]C(=O)N=[N+]=[N-]", "electron_affinity_kj_per_mol": 232}
{"radical": "CC(=O)C[CH]C(=O)N=[N+]=[N-]", "anion": "CC(=O)C[CH-]C(=O)N=[N+]=[N-]", "electron_affinity_kj_per_mol": 253}
{"radical": "O=C(O)CC=NC(=O)[CH]c1ccccc1", "anion": "O=C(O)CC=NC(=O)[CH-]c1ccccc1", "electron_affinity_kj_per_mol": 293}
{"radical": "[C]#CCCC(=O)N=[N+]=[N-]", "anion": "[C-]#CCCC(=O)N=[N+]=[N-]", "electron_affinity_kj_per_mol": 304}
{"radical": "CC(=O)[CH]C(=O)N=[N+]=[N-]", "anion": "CC(=O)[CH-]C(=O)N=[N+]=[N-]", "electron_affinity_kj_per_mol": 313}
{"radical": "O=C[CH]C(=O)N=CB(O)O", "anion": "O=C[CH-]C(=O)N=CB(O)O", "electron_affinity_kj_per_mol": 315}
{"radical": "O=C(O)[CH]C(=O)N=COc1ccccc1", "anion": "O=C(O)[CH-]C(=O)N=COc1ccccc1", "electron_affinity_kj_per_mol": 328}
{"radical": "O=C(O)[CH]C(=O)N=Cc1ccc(F)cc1", "anion": "O=C(O)[CH-]C(=O)N=Cc1ccc(F)cc1", "electron_affinity_kj_per_mol": 337}
{"radical": "O=C(O)[CH]C=NC(=O)Cc1ccccc1", "anion": "O=C(O)[CH-]C=NC(=O)Cc1ccccc1", "electron_affinity_kj_per_mol": 355}
{"radical": "[O]B(O)C=NC(=O)CC=O", "anion": "O=CCC(=O)N=CB([O-])O", "electron_affinity_kj_per_mol": 377}
{"radical": "[O]C(=O)CC(=O)N=COc1ccccc1", "anion": "O=C([O-])CC(=O)N=COc1ccccc1", "electron_affinity_kj_per_mol": 387}
{"radical": "[O]C(=O)CC=NC(=O)Cc1ccccc1", "anion": "O=C([O-])CC=NC(=O)Cc1ccccc1", "electron_affinity_kj_per_mol": 390}
{"radical": "[O]C(=O)CC(=O)N=Cc1ccc(F)cc1", "anion": "O=C([O-])CC(=O)N=Cc1ccc(F)cc1", "electron_affinity_kj_per_mol": 391}